Bond dissociation enthalpy by substituent, calculated (gas phase, 298.15 K, ±0.03 eV)

substituent: molecule | product | bond dissociation enthalpy (eV)
isopropenyl: C=C(C)N(Cc1ccccc1)C(=O)O | C=C(C)N(Cc1ccccc1)C([O])=O + [H] | 4.652
trimethylsilyl: C[Si](C)(C)N(Cc1ccccc1)C(=O)O | C[Si](C)(C)N(Cc1ccccc1)C([O])=O + [H] | 4.674
methoxymethyl: COCN(Cc1ccccc1)C(=O)O | COCN(Cc1ccccc1)C([O])=O + [H] | 4.686
4-chlorophenyl: O=C(O)N(Cc1ccccc1)c1ccc(Cl)cc1 | [O]C(=O)N(Cc1ccccc1)c1ccc(Cl)cc1 + [H] | 4.701
H: O=C(O)NCc1ccccc1 | [O]C(=O)NCc1ccccc1 + [H] | 4.778
nitro: O=C(O)N(Cc1ccccc1)[N+](=O)[O-] | [O]C(=O)N(Cc1ccccc1)[N+](=O)[O-] + [H] | 4.845